# Computed reaction thermochemistry (gas phase, 298.15 K, from a machine-learned potential, ±0.7 kcal/mol)

reaction: ΔH (kcal/mol)
- CC#CC(Br)CCOC(C)=O + N (ammonia) -> CC#CC(N)CCOC(C)=O + Br (hydrogen bromide): 3.8
- CC#CC(Br)CCOC(C)=O + ClCl (chlorine) -> CC#CC(Br)CC(Cl)OC(C)=O + Cl (hydrogen chloride): -30.2
- CC#CC(Br)CCc1ccc(F)cc1 + O[N+](=O)[O-] (nitric acid) -> CC#CC(Br)CCc1ccc(F)c([N+](=O)[O-])c1 + O (water): -23.5
- CC#CC(Br)CCc1ccc(F)cc1 + ClCl (chlorine) -> Fc1ccc(CCC(Br)C#CCCl)cc1 + Cl (hydrogen chloride): -23.8
- CC#CCCC(C)Br + N (ammonia) -> CC#CCCC(C)N + Br (hydrogen bromide): 5.8
- CC#CCCC(C)Br + ClCl (chlorine) -> CC#CC(Cl)CC(C)Br + Cl (hydrogen chloride): -27.6
- CC(=O)C(Br)CCC1CC1 + O (water) -> CC(O)(O)C(Br)CCC1CC1: -7.0
- CC(=O)C(Br)CCC1CC1 + C#N (hydrogen cyanide) -> CC(O)(C#N)C(Br)CCC1CC1: -11.6
- CC(=O)C(Br)CCc1ccc(C(F)(F)F)cc1 -> CC(=O)C=CCc1ccc(C(F)(F)F)cc1 + Br (hydrogen bromide): 15.2
- CC(=O)C(Br)CCc1ccc(C(F)(F)F)cc1 + O[N+](=O)[O-] (nitric acid) -> CC(=O)C(Br)CCc1ccc(C(F)(F)F)cc1[N+](=O)[O-] + O (water): -26.3
- CC(=O)CC(Br)CCC1CC1 + Cl (hydrogen chloride) -> CC(=O)CC(Cl)CCC1CC1 + Br (hydrogen bromide): 2.6
- CC(=O)CC(Br)CCC1CC1 -> CC(=O)CC=CCC1CC1 + Br (hydrogen bromide): 18.5